# Computed reaction thermochemistry (isolated molecules, 298.15 K, ±0.7 kcal/mol)

reaction	type	reaction enthalpy (kcal/mol)	Gibbs energy of reaction (kcal/mol)
CC(=O)Cn1cccn1 + nitric acid (O[N+](=O)[O-]) -> CC(=O)Cn1nccc1[N+](=O)[O-] + water (O)	nitration of the aromatic ring with nitric acid	-25.4	-23.7
CC(=O)Cn1cccn1 + hydroxylamine (NO) -> CC(Cn1cccn1)=NO + water (O)	oxime formation	-11.6	-10.4